## Computed acidities (isolated molecules, 298.15 K, ±0.5 kcal/mol)

### CC(CCO)O[N+](=O)[O-]

ion formed: atom; deprotonation enthalpy (kcal/mol)
- CC(CC[O-])O[N+](=O)[O-]: O; 364.4

### CC(CO)O[N+](=O)[O-]

- CC(C[O-])O[N+](=O)[O-]: O; 362.7

### CC(O[N+](=O)[O-])B(O)O

- CC(O[N+](=O)[O-])B([O-])O: O; 344.6

### CC(O[N+](=O)[O-])S(C)=O

- [CH2-]S(=O)C(C)O[N+](=O)[O-]: C; 362.3